Bond dissociation enthalpy by substituent, calculated (isolated molecules, 298.15 K, ±0.4 kcal/mol)

substituent,molecule,product,bond dissociation enthalpy (kcal/mol)
fluoro,FCCCCCBr,[CH2]CCF + [CH2]CBr,87.4
acetoxy,CC(=O)OCCCCCBr,[CH2]CCOC(C)=O + [CH2]CBr,87.8
vinyl,C=CCCCCCBr,[CH2]CCC=C + [CH2]CBr,87.3
nitro,O=[N+]([O-])CCCCCBr,[CH2]CC[N+](=O)[O-] + [CH2]CBr,87.7
ethyl,CCCCCCCBr,[CH2]CCCC + [CH2]CBr,87.2
methylsulfonyl,CS(=O)(=O)CCCCCBr,[CH2]CCS(C)(=O)=O + [CH2]CBr,87.6
mercapto,SCCCCCBr,[CH2]CCS + [CH2]CBr,87.0
acetyl,CC(=O)CCCCCBr,[CH2]CCC(C)=O + [CH2]CBr,87.6